Enthalpies of isomers, calculated (isolated molecules, 298.15 K):

C13H20N4S (±1.2 kJ/mol)

isomer	enthalpy above the lowest of these (kJ/mol)
CS[C@]12CC[C@H](Nc3cnccn3)C[C@H]1CCN2	1.5
CS[C@]12CC[C@@H](Nc3cnccn3)C[C@H]1CCN2	0.0
CS[C@]12CC[C@@H](Nc3cnccn3)C[C@@H]1CCN2	10.8
CS[C@]12CC[C@H](Nc3cnccn3)C[C@@H]1CCN2	7.0

C12H23NO2S (±3 kJ/mol)

isomer	enthalpy above the lowest of these (kJ/mol)
O=S(=O)(C1CCCCC1)[C@H]1CCCNCC1	9.3
O=S(=O)(C1CCCCC1)[C@H]1CCCCCN1	0.0
C[C@H]1[C@H](CCO)CN[C@@H]1[C@H](C)[C@H]1CCSO1	65.0
CS(=O)(=O)[C@H]1CCCCC[C@@H]2CNCC[C@H]21	14.0

C9H11NO (±0.9 kJ/mol)

isomer	enthalpy above the lowest of these (kJ/mol)
C[C@H]1O[C@H]1c1ccc(N)cc1	3.1
C[C@H]1O[C@@H]1c1ccc(N)cc1	0.0

C12H17NO (±1 kJ/mol)

isomer	enthalpy above the lowest of these (kJ/mol)
CN(C)C/C=C\c1cccc(CO)c1	8.3
CN(C)C/C=C/c1cccc(CO)c1	0.0